Computed vibrations (isolated molecules, harmonic)

**C#C/C=C/c1cccc(C(C)=O)c1, C12H10O**

Vibrational wavenumbers, cm⁻¹: 34, 53, 78, 86, 153, 170, 176, 244, 250, 359, 381, 402, 422, 454, 502, 524, 595, 617, 629, 632, 654, 699, 733, 799, 858, 910, 934, 936, 982, 995, 999, 1015, 1027, 1047, 1101, 1120, 1190, 1217, 1272, 1311, 1325, 1342, 1349, 1394, 1476, 1478, 1488, 1515, 1626, 1647, 1669, 1747, 2155, 3047, 3118, 3165, 3167, 3177, 3179, 3197, 3205, 3211, 3464
Zero-point energy: 471 kJ/mol
Entropy at 298.15 K (vibrations below 60 cm^-1 counted as 60): 464.5 J/(mol K)
Rotational constants (GHz): 1.580, 0.396, 0.317

**C#C/C=C\c1cccc(C(C)=O)c1, C12H10O**

Vibrational wavenumbers, cm⁻¹: 17, 51, 93, 131, 164, 173, 178, 264, 294, 364, 380, 418, 433, 458, 512, 557, 604, 622, 643, 649, 700, 705, 744, 764, 827, 880, 929, 949, 968, 984, 988, 1009, 1017, 1048, 1107, 1113, 1183, 1205, 1262, 1295, 1335, 1354, 1396, 1445, 1468, 1477, 1487, 1519, 1620, 1648, 1658, 1746, 2147, 3045, 3116, 3158, 3165, 3176, 3179, 3198, 3215, 3240, 3456
Zero-point energy: 472 kJ/mol
Entropy at 298.15 K (vibrations below 60 cm^-1 counted as 60): 454.5 J/(mol K)
Rotational constants (GHz): 1.084, 0.641, 0.404

**O=C(Oc1nnsn1)[C@@]1(N(O)CCO)C[C@@H]2COCO[C@@H]2C1, C11H16N4O6S**

Vibrational wavenumbers, cm⁻¹: 17, 19, 24, 51, 57, 69, 88, 109, 130, 137, 177, 193, 222, 242, 278, 292, 319, 341, 363, 375, 409, 432, 455, 466, 473, 483, 502, 528, 554, 577, 599, 619, 633, 695, 708, 735, 756, 779, 801, 841, 850, 876, 885, 892, 908, 918, 938, 958, 962, 1011, 1024, 1033, 1051, 1066, 1075, 1094, 1107, 1120, 1128, 1151, 1172, 1179, 1199, 1208, 1222, 1235, 1242, 1276, 1285, 1288, 1311, 1324, 1330, 1346, 1357, 1371, 1379, 1387, 1393, 1399, 1411, 1438, 1441, 1441, 1472, 1485, 1493, 1504, 1507, 1515, 1520, 1831, 2952, 2987, 2994, 3018, 3040, 3044, 3080, 3086, 3090, 3110, 3112, 3138, 3146, 3155, 3688, 3785
Zero-point energy: 777 kJ/mol
Entropy at 298.15 K (vibrations below 60 cm^-1 counted as 60): 611.7 J/(mol K)
Rotational constants (GHz): 0.399, 0.165, 0.129